Tautomeric equilibria, computed (gas phase, 298.15 K, machine-learned potential, ±3 kJ/mol):

tautomer A: tautomer B; ΔH (A to B) (kJ/mol); ΔG (A to B) (kJ/mol)
CC(C)(C)C(CB(O)O)N=O: CC(C)(C)C(CB(O)O)=NO; -89.0; -87.9
CC(=O)OC=C(O)Nc1cccc(C(C)=O)c1: CC(=O)OCC(=O)Nc1cccc(C(C)=O)c1; -109.3; -107.4
C=C(O)OCC(=O)Nc1cccc(C(=C)O)c1: CC(=O)OCC(=O)Nc1cccc(C(C)=O)c1; -160.2; -160.9
C=C(O)c1cccc(N=C(O)COC(C)=O)c1: CC(=O)OCC(=O)Nc1cccc(C(C)=O)c1; -93.2; -99.5
CC(=O)OCC(O)=Nc1cccc(C(C)=O)c1: CC(=O)OCC(=O)Nc1cccc(C(C)=O)c1; -53.8; -54.2